Bond lengths and angles of O=C[C@@H]1C[C@H](O)[C@@H]1S(=O)(=O)c1ccc2cncnc2c1 (calculated, isolated molecules, atoms numbered as in the SMILES, hydrogens last)

| bond | length (Å) |
| --- | --- |
| O1=C2 | 1.205 |
| C2-C3 | 1.511 |
| C3-C4 | 1.535 |
| C4-C5 | 1.535 |
| C5-O6 | 1.393 |
| C5-C7 | 1.571 |
| C7-S8 | 1.780 |
| S8=O9 | 1.439 |
| S8=O10 | 1.433 |
| S8-C11 | 1.772 |
| C11:C12 | 1.416 |
| C12:C13 | 1.369 |
| C13:C14 | 1.415 |
| C14:C15 | 1.416 |
| C15:N16 | 1.310 |
| N16:C17 | 1.363 |
| C17:N18 | 1.309 |
| N18:C19 | 1.362 |
| C19:C20 | 1.415 |
| C7-C3 | 1.563 |
| C20:C11 | 1.371 |
| C19:C14 | 1.409 |

| angle | value (degrees) |
| --- | --- |
| O1-C2-C3 | 122.1 |
| C2-C3-C4 | 117.7 |
| C2-C3-C7 | 121.5 |
| C4-C3-C7 | 89.7 |
| C3-C4-C5 | 89.0 |
| C4-C5-O6 | 119.4 |
| C4-C5-C7 | 89.4 |
| O6-C5-C7 | 120.8 |
| C5-C7-S8 | 115.6 |
| C5-C7-C3 | 86.8 |
| S8-C7-C3 | 113.0 |
| C7-S8-O9 | 108.4 |
| C7-S8-O10 | 107.7 |
| C7-S8-C11 | 103.9 |